# Enthalpies of isomers, computed (gas phase, 298.15 K, from a machine-learned potential, ±0.01 eV)

## C6H11BO3

{"isomer": "C=C(C)CO/C=C\\B(O)O", "delta_h_relative_to_the_lowest_isomer_listed_ev": 0.000}
{"isomer": "C=C(C)CO/C=C/B(O)O", "delta_h_relative_to_the_lowest_isomer_listed_ev": 0.057}

## C9H15N3O2S

{"isomer": "OCC[C@H]1C[C@@H](Sc2cn[nH]c2)[C@H](O)N1", "delta_h_relative_to_the_lowest_isomer_listed_ev": 0.000}
{"isomer": "OCC[C@H]1C[C@@H](Sc2cn[nH]c2)[C@@H](O)N1", "delta_h_relative_to_the_lowest_isomer_listed_ev": 0.034}
{"isomer": "OCC[C@H]1C[C@H](Sc2cn[nH]c2)[C@@H](O)N1", "delta_h_relative_to_the_lowest_isomer_listed_ev": 0.077}
{"isomer": "OCC[C@H]1C[C@H](Sc2cn[nH]c2)[C@H](O)N1", "delta_h_relative_to_the_lowest_isomer_listed_ev": 0.080}

## C3H5ClO2

{"isomer": "O=C(O)CCCl", "delta_h_relative_to_the_lowest_isomer_listed_ev": 0.000}
{"isomer": "C[C@H](Cl)C(=O)O", "delta_h_relative_to_the_lowest_isomer_listed_ev": 0.073}
{"isomer": "O=C(Cl)CCO", "delta_h_relative_to_the_lowest_isomer_listed_ev": 0.590}
{"isomer": "O=C[C@H](Cl)CO", "delta_h_relative_to_the_lowest_isomer_listed_ev": 1.123}
{"isomer": "COCC(=O)Cl", "delta_h_relative_to_the_lowest_isomer_listed_ev": 1.164}

## C9H11NO2

{"isomer": "C=CO[C@H](/C=C\\N)c1ccco1", "delta_h_relative_to_the_lowest_isomer_listed_ev": 0.000}
{"isomer": "C=CO[C@H](/C=C/N)c1ccco1", "delta_h_relative_to_the_lowest_isomer_listed_ev": 0.042}